Reaction thermochemistry (computed, isolated molecules, 298.15 K, ±3 kJ/mol)

reaction: heat of reaction (kJ/mol)
CC(=O)Oc1cnn[nH]1 + nitric acid (O[N+](=O)[O-]) = CC(=O)Oc1[nH]nnc1[N+](=O)[O-] + water (O): -95
CC(=O)Oc1cnn[nH]1 + methane (C) = ethane (CC) + O=COc1cnn[nH]1: 47
CC(=O)Oc1cnn[nH]1 + water (O) = acetic acid (CC(=O)O) + Oc1cnn[nH]1: -3
CC(=O)Oc1cnn[nH]1 + chlorine (ClCl) = O=C(CCl)Oc1cnn[nH]1 + hydrogen chloride (Cl): -90
CC(=O)c1cc(F)ccn1 + methane (C) = ethane (CC) + O=Cc1cc(F)ccn1: 42
CC(=O)c1cc(F)ccn1 + chlorine (ClCl) = CC(=O)c1cc(F)c(Cl)cn1 + hydrogen chloride (Cl): -108
CC(=O)c1cc(F)ccn1 + nitric acid (O[N+](=O)[O-]) = CC(=O)c1cc(F)cc([N+](=O)[O-])n1 + water (O): -112
CC(=O)c1cc(F)ccn1 + water (O) = CC(O)(O)c1cc(F)ccn1: -20
COc1cc(S(C)(=O)=O)on1 + chlorine (ClCl) = CS(=O)(=O)c1cc(OCCl)no1 + hydrogen chloride (Cl): -116
COc1cc(S(C)(=O)=O)on1 + chlorine (ClCl) = COc1cc(S(=O)(=O)CCl)on1 + hydrogen chloride (Cl): -93
COc1cc(S(C)(=O)=O)on1 + nitric acid (O[N+](=O)[O-]) = COc1noc(S(C)(=O)=O)c1[N+](=O)[O-] + water (O): -70
COc1cc(S(C)(=O)=O)on1 + chlorine (ClCl) = COc1noc(S(C)(=O)=O)c1Cl + hydrogen chloride (Cl): -91
ClCNc1cccc(C2CC2)c1 + hydrogen ([H][H]) = CC(C)c1cccc(NCCl)c1: -153
ClCNc1cccc(C2CC2)c1 + nitric acid (O[N+](=O)[O-]) = O=[N+]([O-])c1ccc(C2CC2)cc1NCCl + water (O): -133
ClCNc1cccc(C2CC2)c1 + nitric acid (O[N+](=O)[O-]) = O=[N+]([O-])c1c(NCCl)cccc1C1CC1 + water (O): -117
ClCNc1cccc(C2CC2)c1 + chlorine (ClCl) = ClC(Cl)Nc1cccc(C2CC2)c1 + hydrogen chloride (Cl): -103
O=S(=O)(C1CCCCC1)C1CCCCO1 + chlorine (ClCl) = O=S(=O)(C1CCCCO1)C1CCCCC1Cl + hydrogen chloride (Cl): -118
O=S(=O)(C1CCCCC1)C1CCCCO1 + chlorine (ClCl) = O=S(=O)(C1CCCC(Cl)C1)C1CCCCO1 + hydrogen chloride (Cl): -131
Fc1nc(Br)ns1 + hydrogen chloride (Cl) = Fc1nc(Cl)ns1 + hydrogen bromide (Br): 2